Deprotonation enthalpies, computed (gas phase, 298.15 K, from a machine-learned potential, ±2 kJ/mol)

**NCc1cnc(Cl)nc1**

{"ion_formed": "[NH-]Cc1cnc(Cl)nc1", "atom": "N", "deprotonation_enthalpy_kj_per_mol": 1580}

**NCc1cnc(F)nc1**

{"ion_formed": "[NH-]Cc1cnc(F)nc1", "atom": "N", "deprotonation_enthalpy_kj_per_mol": 1585}

**NCc1cncnc1**

{"ion_formed": "[NH-]Cc1cncnc1", "atom": "N", "deprotonation_enthalpy_kj_per_mol": 1596}